# Computed electron affinities of radicals (isolated molecules, 298.15 K, ±0.6 kcal/mol)

radical	anion	electron affinity (kcal/mol)
COC(=O)[CH]NC(=O)COC(C)=O	COC(=O)[CH-]NC(=O)COC(C)=O	42.3
COC(=O)C[N]C(=O)COC(C)=O	COC(=O)C[N-]C(=O)COC(C)=O	73.1
COC(=O)CNC(=O)[CH]OC(C)=O	COC(=O)CNC(=O)[CH-]OC(C)=O	38.6
[CH2]C(=O)OCC(=O)NCC(=O)OC	[CH2-]C(=O)OCC(=O)NCC(=O)OC	55.2